**Bond strengths (computed, isolated molecules, 298.15 K, machine-learned potential, ±2 kJ/mol)**

Nc1cnc(CO)nn1:

| bond | radicals formed | bond dissociation enthalpy (kJ/mol) |
| --- | --- | --- |
| O-H | Nc1cnc(C[O])nn1 + [H] | 453 |
| C-N | [NH2] + OCc1nc[c]nn1 | 448 |
| C-H | Nc1[c]nc(CO)nn1 + [H] | 433 |
| C-C | Nc1cn[c]nn1 + [CH2]O | 427 |
| N-H | [NH]c1cnc(CO)nn1 + [H] | 405 |
| C-O | [CH2]c1ncc(N)nn1 + [OH] | 353 |
| C-H | Nc1cnc([CH]O)nn1 + [H] | 336 |

Nc1cncnc1S:

| bond | radicals formed | bond dissociation enthalpy (kJ/mol) |
| --- | --- | --- |
| C-H | Nc1cn[c]nc1S + [H] | 460 |
| C-H | Nc1[c]ncnc1S + [H] | 445 |
| C-N | [NH2] + Sc1[c]cncn1 | 444 |
| N-H | [NH]c1cncnc1S + [H] | 374 |
| C-S | Nc1[c]ncnc1 + [SH] | 355 |
| S-H | Nc1cncnc1[S] + [H] | 344 |

Nc1cnn(C=NO)n1:

| bond | radicals formed | bond dissociation enthalpy (kJ/mol) |
| --- | --- | --- |
| C-H | Nc1[c]nn(C=NO)n1 + [H] | 504 |
| C-N | [NH2] + ON=Cn1n[c]cn1 | 471 |
| C-H | Nc1cnn([C]=NO)n1 + [H] | 460 |
| N-H | [NH]c1cnn(C=NO)n1 + [H] | 386 |
| C-N | NC1=N[N]N=C1 + [CH]=NO | 368 |
| O-H | Nc1cnn(C=N[O])n1 + [H] | 362 |
| N-O | [N]=Cn1ncc(N)n1 + [OH] | 267 |